Computed proton affinities (gas phase, 298.15 K, from a machine-learned potential, ±0.5 kcal/mol):

C=CC(N=C=O)C1CC1

ion formed            atom  proton affinity (kcal/mol)
C=CC([NH+]=C=O)C1CC1  N     194.2
C=CC(N=C=[OH+])C1CC1  O     178.4

CCC=CC(=O)CC=O

ion formed          atom  proton affinity (kcal/mol)
CCC=CC(=[OH+])CC=O  O     211.2